Computed bond dissociation enthalpies of C=C=Cc1ccco1 (isolated molecules, 298.15 K, ±0.5 kcal/mol)

{"bond": "C-H", "radicals_formed": "[CH]=C=Cc1ccco1 + [H]", "bond_dissociation_enthalpy_kcal_per_mol": 81.5}
{"bond": "C-H", "radicals_formed": "C=C=[C]c1ccco1 + [H]", "bond_dissociation_enthalpy_kcal_per_mol": 86.0}
{"bond": "C-C", "radicals_formed": "[CH]=C=C + [c]1ccco1", "bond_dissociation_enthalpy_kcal_per_mol": 103.6}
{"bond": "C-H", "radicals_formed": "C=C=Cc1c[c]co1 + [H]", "bond_dissociation_enthalpy_kcal_per_mol": 119.6}
{"bond": "C-H", "radicals_formed": "C=C=Cc1[c]cco1 + [H]", "bond_dissociation_enthalpy_kcal_per_mol": 119.8}
{"bond": "C-H", "radicals_formed": "C=C=Cc1cc[c]o1 + [H]", "bond_dissociation_enthalpy_kcal_per_mol": 120.0}